# Fish of single atoms of B and N, B8N6, computed

Start (Å):
N (3.19, 0.77, -0.03); N (1.75, 1.53, -0.03); B (0.27, 2.20, -0.08); N (-0.88, 1.38, 0.07); B (-2.20, 0.29, -0.01); B (-3.41, -0.61, 0.01); B (-4.57, -1.68, 0.08); B (-4.53, -0.04, 0.02); B (-4.68, 1.75, 0.13); B (-3.46, 0.73, 0.03); B (-0.97, -1.54, 0.07); N (0.28, -2.14, -0.00); N (1.75, -1.44, -0.04); N (3.19, -0.70, -0.06)

Relaxed: B8N6
Energy released: 2306 kJ/mol, ±2%

Heated to 2200 K, 1.5 ps at each temperature: B8N2 and 2 N2

---

# Heart of single atoms of C and H, C10H10

Start (Å):
H 0.02 1.06 0.03
C 0.36 1.76 0.14
H 1.23 2.39 0.01
C 2.31 2.25 -0.10
H 2.90 1.66 -0.00
C 3.16 0.82 0.02
H 2.79 -0.14 0.01
C 2.30 -0.92 0.08
H 1.59 -1.57 0.02
C 0.80 -2.21 -0.01
H 0.23 -2.96 -0.04
C -0.86 -2.19 -0.04
H -1.59 -1.54 -0.03
C -2.20 -1.00 -0.05
H -2.87 -0.12 -0.04
C -3.21 0.81 0.02
H -2.93 1.72 0.01
C -2.17 2.30 0.06
H -1.29 2.38 0.06
C -0.48 1.86 -0.02

Relaxed: C3H4, C3H2 and 2 C2H2
Energy released: 1875 kcal/mol, ±2%

Relaxed positions (Å):
H (0.89, 2.30, 0.29); C (-0.18, 2.16, 0.20); H (4.32, 3.17, -0.54); C (3.81, 2.24, -0.57); H (2.73, 0.24, -0.60); C (3.24, 1.18, -0.59); H (1.82, -2.42, 1.66); C (1.80, -2.31, 0.58); H (2.74, -1.99, 0.14); C (0.87, -3.18, -0.23); H (0.71, -4.17, -0.62); C (0.49, -1.95, -0.10); H (-0.23, -1.17, -0.26); C (-1.24, 1.26, -0.01); H (-3.56, 0.75, -0.06); C (-4.58, 1.16, 0.06); H (-5.44, 0.51, 0.03); C (-4.57, 2.44, 0.22); H (-2.10, 3.46, 0.30); C (-1.41, 2.64, 0.21)

---

# Ladder of single atoms of H, O and S, H4S6O6

Start (Å):
S 0.01 -0.08 -0.06
O -0.02 1.35 0.07
S 0.12 4.01 -0.15
O -0.09 5.34 -0.04
H -0.04 6.69 0.05
S -0.04 8.09 -0.07
O 2.66 0.03 -0.09
H 2.92 1.39 -0.04
S 2.77 2.61 -0.07
O 2.81 3.98 0.03
H 2.89 5.34 0.00
S 2.89 6.72 0.05
O 2.72 8.11 0.03
H 1.47 1.51 0.05
S 1.46 4.34 -0.13
O 1.32 6.89 0.00

Relaxed: HS3O2, HS2O2, H2O and SO
Energy released: 3880 kJ/mol, ±2%

Relaxed positions (Å):
S -1.30 2.60 -1.72
O -0.83 1.20 -1.77
S 0.60 2.86 1.41
O 0.44 4.33 1.20
H 0.78 6.08 -0.14
S 0.56 7.10 -0.99
O 0.97 0.15 0.39
H 1.46 -0.68 0.34
S 2.56 2.38 0.87
O 3.27 3.75 1.48
H 4.65 4.88 0.07
S 2.65 8.77 -0.04
O 2.06 10.04 -0.45
H 0.43 0.19 -0.40
S 3.38 5.08 0.45
O 2.19 7.58 -1.08

Heated to 2200 K, 1.5 ps at each temperature: S2O, H2O, HSO, SO2, SO and HS

---

# Stick-man of single atoms of F and Li, Li9F9

Start (Å):
Li (0.93, 1.64, -0.06); F (-0.87, 1.78, -0.01); Li (-1.99, 0.03, -0.06); F (-1.03, -1.73, -0.02); Li (1.06, -1.65, -0.01); F (0.03, -3.81, 0.03); Li (-0.05, -5.79, 0.06); F (-0.01, -7.80, 0.02); Li (-4.53, -3.39, -0.03); F (-2.52, -3.53, 0.09); Li (2.76, -2.19, 0.06); F (4.61, -1.16, 0.00); Li (-3.31, -13.12, 0.04); F (-2.28, -11.61, 0.06); Li (-1.43, -10.17, -0.03); F (1.40, -9.93, 0.03); Li (2.23, -11.58, 0.07); F (3.24, -13.05, 0.09)

Relaxed: Li9F9
Energy released: 21.2 eV, ±2%